Conformers, calculated (gas phase, atoms numbered as in the SMILES, hydrogens last, ±0.1 kcal/mol)

CC(=S)OCc1ccncc1

conformer: shape | energy above the lowest (kcal/mol)
1: C1-C2-O4-C5 -180°; C2-O4-C5-C6 180°; O4-C5-C6-C7 -65° | 0.00
2: C1-C2-O4-C5 -175°; C2-O4-C5-C6 83°; O4-C5-C6-C7 58° | 0.08
3: C1-C2-O4-C5 13°; C2-O4-C5-C6 75°; O4-C5-C6-C7 20° | 6.60
4: C1-C2-O4-C5 -1°; C2-O4-C5-C6 176°; O4-C5-C6-C7 -9° | 7.54

C#CC/C(Cc1ccc(C#N)cc1)=N/C

1: C2-C3-C4-C5 53°; C3-C4-C5-C6 63°; C4-C5-C6-C7 69° | 0.00
2: C2-C3-C4-C5 54°; C3-C4-C5-C6 58°; C4-C5-C6-C7 -110° | 0.08
3: C2-C3-C4-C5 55°; C3-C4-C5-C6 -121°; C4-C5-C6-C7 40° | 0.18
4: C2-C3-C4-C5 -55°; C3-C4-C5-C6 -104°; C4-C5-C6-C7 66° | 1.28

CCO[C@@H]1CCS[C@H](N)C1

1: C1-C2-O3-C4 179°; C2-O3-C4-C5 -81°; S7-C8-N9-H22 -77°; O3 on C4 axial; N9 on C8 axial; hydrogen bond N9-H···O3 2.13 Å | 0.00
2: C1-C2-O3-C4 -85°; C2-O3-C4-C5 -87°; S7-C8-N9-H22 -76°; O3 on C4 axial; N9 on C8 axial; hydrogen bond N9-H···O3 2.13 Å | 1.04
3: C1-C2-O3-C4 -177°; C2-O3-C4-C5 -76°; S7-C8-N9-H22 -90°; O3 on C4 axial; N9 on C8 axial; hydrogen bond N9-H···O3 2.13 Å | 3.63
4: C1-C2-O3-C4 171°; C2-O3-C4-C5 -172°; S7-C8-N9-H22 58°; O3 on C4 axial; N9 on C8 axial | 4.28
5: C1-C2-O3-C4 -180°; C2-O3-C4-C5 -157°; S7-C8-N9-H22 54° | 4.79

CC(=O)N[C@@]1(S(N)(=O)=O)CSC[C@](C)(C(C)C)C1

1: C1-C2-N4-C5 174°; C2-N4-C5-S6 67°; N4-C5-S6-N7 -81°; C5-S6-N7-H23 47°; C12-C13-C15-C16 51°; N4 on C5 axial; S6 on C5 equatorial; C14 on C13 axial; C15 on C13 equatorial; hydrogen bond N7-H···O3 1.91 Å | 0.00
2: C1-C2-N4-C5 173°; C2-N4-C5-S6 68°; N4-C5-S6-N7 -80°; C5-S6-N7-H23 -81°; C12-C13-C15-C16 50°; N4 on C5 axial; S6 on C5 equatorial; C14 on C13 axial; C15 on C13 equatorial; hydrogen bond N7-H···O3 1.93 Å | 1.40
3: C1-C2-N4-C5 175°; C2-N4-C5-S6 -66°; N4-C5-S6-N7 79°; C5-S6-N7-H23 82°; C12-C13-C15-C16 -50°; N4 on C5 axial; S6 on C5 equatorial; C14 on C13 axial; C15 on C13 equatorial; hydrogen bond N7-H···O3 1.95 Å | 2.47
4: C1-C2-N4-C5 -179°; C2-N4-C5-S6 -94°; N4-C5-S6-N7 60°; C5-S6-N7-H23 114°; C12-C13-C15-C16 -64°; N4 on C5 axial; S6 on C5 equatorial; C14 on C13 axial; C15 on C13 equatorial | 4.92
5: C1-C2-N4-C5 -171°; C2-N4-C5-S6 81°; N4-C5-S6-N7 176°; C5-S6-N7-H23 -120°; C12-C13-C15-C16 51°; N4 on C5 axial; S6 on C5 equatorial; C14 on C13 axial; C15 on C13 equatorial | 6.12

CN[C@@]1(Cn2ccnn2)c2nncnc2C[C@@H]1O

1: C1-N2-C3-C4 -73°; N2-C3-C4-N5 -59°; C3-C4-N5-C6 99°; C16-C17-O18-H31 169°; hydrogen bond O18-H···N9 1.98 Å | 0.00
2: C1-N2-C3-C4 57°; N2-C3-C4-N5 172°; C3-C4-N5-C6 -91°; C16-C17-O18-H31 -53°; hydrogen bond O18-H···N9 2.00 Å | 0.41
3: C1-N2-C3-C4 -178°; N2-C3-C4-N5 175°; C3-C4-N5-C6 -89°; C16-C17-O18-H31 -52°; hydrogen bond O18-H···N9 2.02 Å | 1.36
4: C1-N2-C3-C4 -50°; N2-C3-C4-N5 179°; C3-C4-N5-C6 -90°; C16-C17-O18-H31 -52°; hydrogen bond O18-H···N9 2.01 Å | 1.47
5: C1-N2-C3-C4 59°; N2-C3-C4-N5 -64°; C3-C4-N5-C6 123°; C16-C17-O18-H31 167°; hydrogen bond O18-H···N9 2.02 Å | 1.58

CS(=O)(=O)[C@@H]1CC[C@@H](CCO)C[C@@H](Br)[C@H]1B(O)O

1: C1-S2-C5-C6 -73°; C7-C8-C9-C10 -162°; C8-C9-C10-O11 60°; C9-C10-O11-H32 68°; C13-C15-B16-O17 -98° | 0.00
2: C1-S2-C5-C6 -83°; C7-C8-C9-C10 -162°; C8-C9-C10-O11 61°; C9-C10-O11-H32 180°; C13-C15-B16-O17 -74° | 4.91
3: C1-S2-C5-C6 67°; C7-C8-C9-C10 55°; C8-C9-C10-O11 176°; C9-C10-O11-H32 62°; C13-C15-B16-O17 45° | 7.05
4: C1-S2-C5-C6 64°; C7-C8-C9-C10 -55°; C8-C9-C10-O11 -169°; C9-C10-O11-H32 -173°; C13-C15-B16-O17 64° | 7.07
5: C1-S2-C5-C6 59°; C7-C8-C9-C10 -58°; C8-C9-C10-O11 -178°; C9-C10-O11-H32 59°; C13-C15-B16-O17 96° | 7.52